Conformers of O=C[C@@H]1CC[C@@H](O)[C@@H](C(=O)CCl)CC1, calculated (gas phase, atoms numbered as in the SMILES, hydrogens last, from a machine-learned potential, ±0.4 kJ/mol)

{"conformer": "1", "shape": "O1-C2-C3-C4 134°; C5-C6-O7-H22 -169°; C6-C8-C9-O10 15°; C8-C9-C11-Cl12 38°; hydrogen bond O7-H···O10 2.11 Å", "relative_energy_kj_per_mol": 0.0}
{"conformer": "2", "shape": "O1-C2-C3-C4 120°; C5-C6-O7-H22 179°; C6-C8-C9-O10 32°; C8-C9-C11-Cl12 73°; hydrogen bond O7-H···O10 1.96 Å", "relative_energy_kj_per_mol": 2.0}
{"conformer": "3", "shape": "O1-C2-C3-C4 132°; C5-C6-O7-H22 -177°; C6-C8-C9-O10 36°; C8-C9-C11-Cl12 69°; hydrogen bond O7-H···O10 2.06 Å", "relative_energy_kj_per_mol": 2.1}
{"conformer": "4", "shape": "O1-C2-C3-C4 0°; C5-C6-O7-H22 -180°; C6-C8-C9-O10 30°; C8-C9-C11-Cl12 72°; hydrogen bond O7-H···O10 1.97 Å", "relative_energy_kj_per_mol": 6.1}
{"conformer": "5", "shape": "O1-C2-C3-C4 1°; C5-C6-O7-H22 -52°; C6-C8-C9-O10 129°; C8-C9-C11-Cl12 -48°", "relative_energy_kj_per_mol": 7.2}